## Isomers, calculated (isolated molecules, 298.15 K)

### C9H6FNS (±0.5 kcal/mol)

| isomer | enthalpy above the lowest of these (kcal/mol) |
| --- | --- |
| Fc1ccc2ccc(S)nc2c1 | 0.0 |
| Fc1ccc(-c2cncs2)cc1 | 8.3 |

### C7H8F3NO3 (±0.2 kcal/mol)

| isomer | enthalpy above the lowest of these (kcal/mol) |
| --- | --- |
| O=[N+]([O-])[C@@H]1C=CCC[C@H]1OC(F)(F)F | 0.0 |
| O=[N+]([O-])[C@@H]1C=CCC[C@@H]1OC(F)(F)F | 1.3 |

### C13H14BrF3 (±0.7 kcal/mol)

| isomer | enthalpy above the lowest of these (kcal/mol) |
| --- | --- |
| FC(F)(F)c1ccc([C@H]2CC[C@@H](Br)CC2)cc1 | 0.0 |
| C=CC[C@@H](Br)CCc1ccc(C(F)(F)F)cc1 | 20.1 |
| C=CCCC[C@@H](Br)c1ccc(C(F)(F)F)cc1 | 22.3 |

### C12H16O2S (±0.2 kcal/mol)

| isomer | enthalpy above the lowest of these (kcal/mol) |
| --- | --- |
| CS(=O)(=O)[C@@H]1CCC[C@H]1c1ccccc1 | 0.0 |
| CS(=O)(=O)[C@@H]1CCC[C@@H]1c1ccccc1 | 2.4 |